# Effects of one substituent (calculated, gas phase, 298.15 K, machine-learned potential, ±2 kJ/mol)

## Bond dissociation enthalpy

{"substituent": "ethynyl", "molecule": "C#CCC(=O)N(C)CC(C)=O", "product": "C#C[CH2] + CC(=O)CN(C)[C]=O", "bond_dissociation_enthalpy_kj_per_mol": 311.9}
{"substituent": "phenyl", "molecule": "CC(=O)CN(C)C(=O)Cc1ccccc1", "product": "CC(=O)CN(C)[C]=O + [CH2]c1ccccc1", "bond_dissociation_enthalpy_kj_per_mol": 314.6}
{"substituent": "4-pyridyl", "molecule": "CC(=O)CN(C)C(=O)Cc1ccncc1", "product": "CC(=O)CN(C)[C]=O + [CH2]c1ccncc1", "bond_dissociation_enthalpy_kj_per_mol": 318.2}
{"substituent": "dimethylamino", "molecule": "CC(=O)CN(C)C(=O)CN(C)C", "product": "CC(=O)CN(C)[C]=O + [CH2]N(C)C", "bond_dissociation_enthalpy_kj_per_mol": 331.3}
{"substituent": "formyl", "molecule": "CC(=O)CN(C)C(=O)CC=O", "product": "CC(=O)CN(C)[C]=O + [CH2]C=O", "bond_dissociation_enthalpy_kj_per_mol": 331.3}
{"substituent": "methylthio", "molecule": "CSCC(=O)N(C)CC(C)=O", "product": "[CH2]SC + CC(=O)CN(C)[C]=O", "bond_dissociation_enthalpy_kj_per_mol": 334.3}
{"substituent": "methoxycarbonyl", "molecule": "COC(=O)CC(=O)N(C)CC(C)=O", "product": "[CH2]C(=O)OC + CC(=O)CN(C)[C]=O", "bond_dissociation_enthalpy_kj_per_mol": 343.5}
{"substituent": "acetyl", "molecule": "CC(=O)CC(=O)N(C)CC(C)=O", "product": "[CH2]C(C)=O + CC(=O)CN(C)[C]=O", "bond_dissociation_enthalpy_kj_per_mol": 345.2}
{"substituent": "nitro", "molecule": "CC(=O)CN(C)C(=O)C[N+](=O)[O-]", "product": "CC(=O)CN(C)[C]=O + [CH2][N+](=O)[O-]", "bond_dissociation_enthalpy_kj_per_mol": 345.9}
{"substituent": "acetamido", "molecule": "CC(=O)CN(C)C(=O)CNC(C)=O", "product": "CC(=O)CN(C)[C]=O + [CH2]NC(C)=O", "bond_dissociation_enthalpy_kj_per_mol": 346.2}
{"substituent": "dimethylphosphino", "molecule": "CC(=O)CN(C)C(=O)CP(C)C", "product": "CC(=O)CN(C)[C]=O + [CH2]P(C)C", "bond_dissociation_enthalpy_kj_per_mol": 349.4}
{"substituent": "carboxy", "molecule": "CC(=O)CN(C)C(=O)CC(=O)O", "product": "CC(=O)CN(C)[C]=O + [CH2]C(=O)O", "bond_dissociation_enthalpy_kj_per_mol": 349.9}
{"substituent": "acetoxy", "molecule": "CC(=O)CN(C)C(=O)COC(C)=O", "product": "CC(=O)CN(C)[C]=O + [CH2]OC(C)=O", "bond_dissociation_enthalpy_kj_per_mol": 354.1}
{"substituent": "hydroxy", "molecule": "CC(=O)CN(C)C(=O)CO", "product": "CC(=O)CN(C)[C]=O + [CH2]O", "bond_dissociation_enthalpy_kj_per_mol": 360.4}
{"substituent": "trifluoromethyl", "molecule": "CC(=O)CN(C)C(=O)CC(F)(F)F", "product": "CC(=O)CN(C)[C]=O + [CH2]C(F)(F)F", "bond_dissociation_enthalpy_kj_per_mol": 361.6}
{"substituent": "carbamoyl", "molecule": "CC(=O)CN(C)C(=O)CC(N)=O", "product": "CC(=O)CN(C)[C]=O + [CH2]C(N)=O", "bond_dissociation_enthalpy_kj_per_mol": 361.8}
{"substituent": "methyl", "molecule": "CCC(=O)N(C)CC(C)=O", "product": "[CH2]C + CC(=O)CN(C)[C]=O", "bond_dissociation_enthalpy_kj_per_mol": 363.1}
{"substituent": "ethyl", "molecule": "CCCC(=O)N(C)CC(C)=O", "product": "[CH2]CC + CC(=O)CN(C)[C]=O", "bond_dissociation_enthalpy_kj_per_mol": 364.4}
{"substituent": "isopropyl", "molecule": "CC(=O)CN(C)C(=O)CC(C)C", "product": "CC(=O)CN(C)[C]=O + [CH2]C(C)C", "bond_dissociation_enthalpy_kj_per_mol": 365.6}
{"substituent": "benzyl", "molecule": "CC(=O)CN(C)C(=O)CCc1ccccc1", "product": "CC(=O)CN(C)[C]=O + [CH2]Cc1ccccc1", "bond_dissociation_enthalpy_kj_per_mol": 368.2}

{"substituent": "carboxy", "molecule": "O=C(O)CNC(=O)CC(=O)O", "product": "O=C(O)[CH]C(=O)NCC(=O)O + [H]", "bond_dissociation_enthalpy_kj_per_mol": 386.0}
{"substituent": "methyl", "molecule": "CCNC(=O)CC(=O)O", "product": "CCNC(=O)[CH]C(=O)O + [H]", "bond_dissociation_enthalpy_kj_per_mol": 387.6}
{"substituent": "H", "molecule": "CNC(=O)CC(=O)O", "product": "CNC(=O)[CH]C(=O)O + [H]", "bond_dissociation_enthalpy_kj_per_mol": 387.8}
{"substituent": "isopropyl", "molecule": "CC(C)CNC(=O)CC(=O)O", "product": "CC(C)CNC(=O)[CH]C(=O)O + [H]", "bond_dissociation_enthalpy_kj_per_mol": 387.9}
{"substituent": "amino", "molecule": "NCNC(=O)CC(=O)O", "product": "NCNC(=O)[CH]C(=O)O + [H]", "bond_dissociation_enthalpy_kj_per_mol": 388.1}
{"substituent": "methoxycarbonyl", "molecule": "COC(=O)CNC(=O)CC(=O)O", "product": "COC(=O)CNC(=O)[CH]C(=O)O + [H]", "bond_dissociation_enthalpy_kj_per_mol": 388.4}
{"substituent": "vinyl", "molecule": "C=CCNC(=O)CC(=O)O", "product": "C=CCNC(=O)[CH]C(=O)O + [H]", "bond_dissociation_enthalpy_kj_per_mol": 388.5}
{"substituent": "tert-butyl", "molecule": "CC(C)(C)CNC(=O)CC(=O)O", "product": "CC(C)(C)CNC(=O)[CH]C(=O)O + [H]", "bond_dissociation_enthalpy_kj_per_mol": 388.7}
{"substituent": "mercapto", "molecule": "O=C(O)CC(=O)NCS", "product": "O=C(O)[CH]C(=O)NCS + [H]", "bond_dissociation_enthalpy_kj_per_mol": 388.7}
{"substituent": "methoxy", "molecule": "COCNC(=O)CC(=O)O", "product": "COCNC(=O)[CH]C(=O)O + [H]", "bond_dissociation_enthalpy_kj_per_mol": 388.7}
{"substituent": "chloro", "molecule": "O=C(O)CC(=O)NCCl", "product": "O=C(O)[CH]C(=O)NCCl + [H]", "bond_dissociation_enthalpy_kj_per_mol": 388.9}
{"substituent": "acetoxy", "molecule": "CC(=O)OCNC(=O)CC(=O)O", "product": "CC(=O)OCNC(=O)[CH]C(=O)O + [H]", "bond_dissociation_enthalpy_kj_per_mol": 389.0}
{"substituent": "bromo", "molecule": "O=C(O)CC(=O)NCBr", "product": "O=C(O)[CH]C(=O)NCBr + [H]", "bond_dissociation_enthalpy_kj_per_mol": 389.0}
{"substituent": "fluoro", "molecule": "O=C(O)CC(=O)NCF", "product": "O=C(O)[CH]C(=O)NCF + [H]", "bond_dissociation_enthalpy_kj_per_mol": 389.2}
{"substituent": "carbamoyl", "molecule": "NC(=O)CNC(=O)CC(=O)O", "product": "NC(=O)CNC(=O)[CH]C(=O)O + [H]", "bond_dissociation_enthalpy_kj_per_mol": 389.3}
{"substituent": "trifluoromethyl", "molecule": "O=C(O)CC(=O)NCC(F)(F)F", "product": "O=C(O)[CH]C(=O)NCC(F)(F)F + [H]", "bond_dissociation_enthalpy_kj_per_mol": 390.0}
{"substituent": "cyano", "molecule": "N#CCNC(=O)CC(=O)O", "product": "N#CCNC(=O)[CH]C(=O)O + [H]", "bond_dissociation_enthalpy_kj_per_mol": 390.4}
{"substituent": "nitro", "molecule": "O=C(O)CC(=O)NC[N+](=O)[O-]", "product": "O=C(O)[CH]C(=O)NC[N+](=O)[O-] + [H]", "bond_dissociation_enthalpy_kj_per_mol": 390.6}
{"substituent": "methylsulfonyl", "molecule": "CS(=O)(=O)CNC(=O)CC(=O)O", "product": "CS(=O)(=O)CNC(=O)[CH]C(=O)O + [H]", "bond_dissociation_enthalpy_kj_per_mol": 392.3}
{"substituent": "aminomethyl", "molecule": "NCCNC(=O)CC(=O)O", "product": "NCCNC(=O)[CH]C(=O)O + [H]", "bond_dissociation_enthalpy_kj_per_mol": 396.7}

## Hydrolysis of the C(=O)-O bond with O

{"substituent": "trifluoromethyl", "molecule": "O=C(CC1CO1)OC(=O)CC(F)(F)F", "product": "O=C(O)CC(F)(F)F + O=C(O)CC1CO1", "reaction_enthalpy_kj_per_mol": -44.4}
{"substituent": "H", "molecule": "CC(=O)OC(=O)CC1CO1", "product": "CC(=O)O + O=C(O)CC1CO1", "reaction_enthalpy_kj_per_mol": -41.0}
{"substituent": "silyl", "molecule": "O=C(C[SiH3])OC(=O)CC1CO1", "product": "O=C(O)CC1CO1 + O=C(O)C[SiH3]", "reaction_enthalpy_kj_per_mol": -40.2}
{"substituent": "methoxy", "molecule": "COCC(=O)OC(=O)CC1CO1", "product": "COCC(=O)O + O=C(O)CC1CO1", "reaction_enthalpy_kj_per_mol": -39.6}
{"substituent": "4-methoxyphenyl", "molecule": "COc1ccc(CC(=O)OC(=O)CC2CO2)cc1", "product": "COc1ccc(CC(=O)O)cc1 + O=C(O)CC1CO1", "reaction_enthalpy_kj_per_mol": -38.0}
{"substituent": "acetamido", "molecule": "CC(=O)NCC(=O)OC(=O)CC1CO1", "product": "CC(=O)NCC(=O)O + O=C(O)CC1CO1", "reaction_enthalpy_kj_per_mol": -38.0}
{"substituent": "2-hydroxyethyl", "molecule": "O=C(CCCO)OC(=O)CC1CO1", "product": "O=C(O)CC1CO1 + O=C(O)CCCO", "reaction_enthalpy_kj_per_mol": -36.8}